**Geometry, computed (gas phase, Å, at the energy minimum)**

CC(=O)[C@@H]1CCCC[C@@H]2CSN(CCc3ccccc3)[C@H]21, C18H25NOS

46
CC(=O)[C@@H]1CCCC[C@@H]2CSN(CCc3ccccc3)[C@H]21 C18H25NOS
C 1.792 1.957 0.930
C 1.555 0.748 0.073
O 1.719 0.766 -1.130
C 1.112 -0.520 0.790
C 2.354 -1.395 1.058
C 2.737 -2.358 -0.072
C 2.003 -3.701 -0.011
C 0.511 -3.681 -0.340
C -0.285 -2.639 0.440
C -1.796 -2.798 0.307
S -2.399 -1.182 0.846
N -1.180 -0.363 -0.040
C -1.608 0.036 -1.385
C -2.573 1.214 -1.327
C -1.956 2.428 -0.688
C -1.002 3.181 -1.374
C -0.417 4.297 -0.787
C -0.778 4.678 0.501
C -1.721 3.931 1.199
C -2.303 2.814 0.606
C 0.039 -1.208 -0.038
H 2.342 1.688 1.833
H 2.317 2.726 0.372
H 0.816 2.338 1.241
H 0.666 -0.234 1.746
H 2.190 -1.975 1.969
H 3.199 -0.737 1.272
H 2.595 -1.877 -1.043
H 3.805 -2.567 0.010
H 2.492 -4.402 -0.689
H 2.133 -4.108 0.997
H 0.369 -3.492 -1.409
H 0.101 -4.674 -0.142
H -0.046 -2.719 1.505
H -2.197 -3.580 0.950
H -2.092 -2.994 -0.726
H -2.070 -0.797 -1.933
H -0.706 0.337 -1.921
H -2.884 1.447 -2.347
H -3.468 0.917 -0.777
H -0.710 2.888 -2.375
H 0.319 4.869 -1.336
H -0.327 5.548 0.958
H -2.006 4.217 2.202
H -3.035 2.233 1.153
H 0.392 -1.258 -1.069

Rotational constants (GHz): 0.485, 0.222, 0.177

CC(=O)[C@@H]1CCCC[C@H]2CSN(CCc3ccccc3)[C@@H]21, C18H25NOS

46
CC(=O)[C@@H]1CCCC[C@H]2CSN(CCc3ccccc3)[C@@H]21 C18H25NOS
C 2.289 -1.422 -0.107
C 1.564 -0.811 -1.273
O 2.117 -0.579 -2.329
C 0.077 -0.536 -1.080
C -0.735 -0.871 -2.340
C -0.771 0.141 -3.489
C -1.552 1.414 -3.156
C -0.736 2.512 -2.465
C 0.339 1.993 -1.513
C 0.942 3.099 -0.652
S 1.743 2.165 0.666
N 0.435 1.067 0.790
C -0.539 1.424 1.824
C -1.417 0.231 2.194
C -0.643 -0.998 2.599
C 0.427 -0.925 3.493
C 1.135 -2.066 3.851
C 0.785 -3.305 3.322
C -0.283 -3.392 2.438
C -0.987 -2.245 2.082
C -0.170 0.891 -0.553
H 3.353 -1.473 -0.313
H 1.893 -2.425 0.068
H 2.085 -0.844 0.794
H -0.257 -1.206 -0.285
H -1.769 -1.048 -2.026
H -0.363 -1.822 -2.725
H 0.241 0.375 -3.819
H -1.264 -0.355 -4.327
H -1.980 1.831 -4.069
H -2.404 1.140 -2.528
H -1.413 3.175 -1.919
H -0.243 3.127 -3.221
H 1.152 1.566 -2.101
H 0.177 3.765 -0.247
H 1.683 3.688 -1.189
H 0.026 1.753 2.694
H -1.178 2.263 1.516
H -2.069 -0.026 1.357
H -2.075 0.545 3.008
H 0.719 0.030 3.909
H 1.964 -1.988 4.541
H 1.339 -4.191 3.597
H -0.567 -4.349 2.022
H -1.817 -2.320 1.389
H -1.253 1.005 -0.431

Rotational constants (GHz): 0.457, 0.221, 0.198

CC(=O)[C@@H]1CCCC[C@H]2CSN(CCc3ccccc3)[C@H]21, C18H25NOS

46
CC(=O)[C@@H]1CCCC[C@H]2CSN(CCc3ccccc3)[C@H]21 C18H25NOS
C 1.995 1.602 0.177
C 0.523 1.566 0.461
O 0.066 1.797 1.562
C -0.399 1.252 -0.714
C -1.075 2.567 -1.128
C -1.540 2.603 -2.576
C -2.648 1.617 -2.914
C -2.293 0.146 -2.706
C -2.413 -0.362 -1.267
C -2.323 -1.895 -1.243
S -0.560 -2.195 -0.985
N -0.484 -0.976 0.208
C -0.797 -1.440 1.563
C 0.270 -2.392 2.088
C 1.645 -1.781 2.114
C 2.641 -2.225 1.246
C 3.915 -1.663 1.273
C 4.207 -0.643 2.172
C 3.217 -0.187 3.037
C 1.948 -0.751 3.005
C -1.344 0.150 -0.247
H 2.193 2.148 -0.746
H 2.536 2.041 1.009
H 2.329 0.571 0.032
H 0.210 0.872 -1.539
H -1.907 2.765 -0.447
H -0.364 3.384 -0.978
H -1.881 3.614 -2.809
H -0.681 2.407 -3.225
H -3.541 1.855 -2.327
H -2.923 1.760 -3.960
H -2.987 -0.449 -3.304
H -1.294 -0.066 -3.096
H -3.400 -0.067 -0.900
H -2.893 -2.328 -0.421
H -2.648 -2.348 -2.177
H -1.781 -1.927 1.618
H -0.827 -0.546 2.188
H 0.280 -3.293 1.474
H -0.021 -2.694 3.096
H 2.417 -3.019 0.545
H 4.677 -2.023 0.596
H 5.196 -0.206 2.197
H 3.432 0.610 3.735
H 1.183 -0.382 3.676
H -1.855 0.531 0.638

Rotational constants (GHz): 0.503, 0.217, 0.178

CC(=O)[C@@H]1CCCCC[C@@H]1[C@H](O)P(C)C, C12H23O2P

38
CC(=O)[C@@H]1CCCCC[C@@H]1[C@H](O)P(C)C C12H23O2P
C -0.533 1.511 -2.935
C -0.976 1.000 -1.592
O -1.957 1.465 -1.041
C -0.167 -0.137 -0.998
C -0.673 -1.425 -1.684
C -0.170 -2.735 -1.071
C -1.082 -3.272 0.031
C -1.101 -2.464 1.324
C -1.350 -0.966 1.164
C -0.155 -0.225 0.542
C 0.087 1.112 1.269
O -1.087 1.861 1.526
P 1.343 2.206 0.425
C 2.848 1.182 0.704
C 1.556 3.423 1.778
H -1.308 2.134 -3.371
H 0.366 2.108 -2.775
H -0.275 0.695 -3.609
H 0.866 0.015 -1.329
H -1.766 -1.431 -1.668
H -0.382 -1.382 -2.734
H 0.852 -2.616 -0.701
H -0.122 -3.484 -1.863
H -0.791 -4.298 0.266
H -2.098 -3.325 -0.372
H -1.866 -2.886 1.979
H -0.146 -2.596 1.844
H -2.258 -0.782 0.586
H -1.535 -0.538 2.149
H 0.733 -0.823 0.775
H 0.490 0.866 2.258
H -1.623 1.839 0.722
H 2.875 0.339 0.014
H 2.893 0.805 1.728
H 3.732 1.792 0.519
H 2.343 4.127 1.514
H 1.812 2.935 2.720
H 0.624 3.970 1.904

Rotational constants (GHz): 0.728, 0.394, 0.346

CC(=O)[C@@H]1CCCCC[C@@H]1NC[C@@]1(/C=N/O)CC[C@H]2CCC[C@@H]2C1, C20H34N2O2

58
CC(=O)[C@@H]1CCCCC[C@@H]1NC[C@@]1(/C=N/O)CC[C@H]2CCC[C@@H]2C1 C20H34N2O2
C -3.147 1.154 -0.973
C -3.133 2.024 0.255
O -4.041 2.796 0.482
C -1.958 1.861 1.220
C -2.250 2.476 2.596
C -1.742 3.897 2.866
C -1.955 4.919 1.747
C -0.849 4.905 0.695
C -0.757 3.654 -0.175
C -0.621 2.344 0.601
N -0.064 1.308 -0.275
C 0.624 0.255 0.462
C 0.827 -1.029 -0.355
C -0.524 -1.434 -0.890
N -1.243 -2.306 -0.306
O -2.479 -2.446 -0.969
C 1.753 -0.764 -1.551
C 1.963 -2.010 -2.430
C 1.974 -3.289 -1.592
C 2.919 -4.403 -2.035
C 3.141 -5.262 -0.768
C 2.598 -4.420 0.412
C 2.421 -3.016 -0.160
C 1.453 -2.095 0.576
H -4.007 1.408 -1.586
H -2.217 1.273 -1.525
H -3.196 0.104 -0.680
H -1.857 0.780 1.352
H -1.819 1.821 3.356
H -3.329 2.462 2.740
H -0.676 3.871 3.111
H -2.243 4.246 3.770
H -2.930 4.763 1.283
H -1.970 5.916 2.191
H -0.974 5.765 0.034
H 0.110 5.044 1.204
H 0.122 3.761 -0.818
H -1.619 3.602 -0.844
H 0.066 2.522 1.442
H 0.593 1.748 -0.906
H 1.601 0.587 0.842
H 0.019 -0.005 1.334
H -0.904 -0.925 -1.773
H -2.906 -3.141 -0.463
H 2.713 -0.421 -1.155
H 1.351 0.051 -2.158
H 2.910 -1.908 -2.965
H 1.182 -2.066 -3.190
H 0.958 -3.694 -1.535
H 2.534 -4.981 -2.874
H 3.863 -3.956 -2.356
H 2.618 -6.214 -0.837
H 4.198 -5.492 -0.637
H 3.249 -4.448 1.285
H 1.620 -4.794 0.722
H 3.407 -2.536 -0.217
H 1.974 -1.585 1.391
H 0.652 -2.681 1.028

Rotational constants (GHz): 0.521, 0.110, 0.104

CC(=O)[C@@H]1CCCCC[C@@H]1NC[C@]1(/C=N/O)CC[C@H]2CCC[C@H]2C1, C20H34N2O2

58
CC(=O)[C@@H]1CCCCC[C@@H]1NC[C@]1(/C=N/O)CC[C@H]2CCC[C@H]2C1 C20H34N2O2
C 1.083 0.187 3.897
C 0.030 -0.857 3.611
O 0.301 -2.038 3.631
C -1.383 -0.360 3.325
C -2.354 -1.523 3.126
C -3.822 -1.106 3.240
C -4.476 -0.640 1.938
C -3.595 0.225 1.033
C -2.697 1.222 1.766
C -1.323 0.662 2.180
N -0.550 0.069 1.095
C -0.380 0.924 -0.067
C 0.672 0.376 -1.038
C 0.281 -1.011 -1.484
N -0.946 -1.346 -1.553
O -1.071 -2.671 -2.006
C 2.047 0.317 -0.356
C 3.178 0.008 -1.330
C 3.269 1.051 -2.440
C 4.203 0.621 -3.569
C 3.368 -0.366 -4.405
C 1.891 0.024 -4.159
C 1.927 1.205 -3.167
C 0.729 1.352 -2.233
H 0.698 0.972 4.547
H 1.383 0.644 2.954
H 1.944 -0.291 4.354
H -1.699 0.188 4.222
H -2.166 -2.025 2.173
H -2.123 -2.265 3.889
H -4.405 -1.941 3.631
H -3.899 -0.315 3.991
H -5.384 -0.088 2.189
H -4.799 -1.513 1.367
H -2.971 -0.412 0.402
H -4.242 0.768 0.342
H -3.202 1.615 2.653
H -2.515 2.081 1.119
H -0.738 1.516 2.538
H -0.975 -0.802 0.803
H -1.314 1.093 -0.618
H -0.029 1.898 0.286
H 1.045 -1.741 -1.744
H -2.022 -2.798 -2.020
H 2.232 1.295 0.102
H 2.017 -0.410 0.457
H 4.127 -0.035 -0.792
H 3.037 -0.984 -1.770
H 3.578 2.002 -1.997
H 4.463 1.493 -4.173
H 5.133 0.183 -3.205
H 3.549 -1.389 -4.078
H 3.634 -0.322 -5.459
H 1.385 0.315 -5.079
H 1.332 -0.818 -3.756
H 1.987 2.122 -3.760
H -0.204 1.277 -2.797
H 0.758 2.359 -1.805

Rotational constants (GHz): 0.427, 0.130, 0.118